# Computed reaction enthalpies from bond strengths (gas phase, 298.15 K, bond dissociation enthalpies in kcal/mol, from a machine-learned potential, ±0.5 kcal/mol)

CCCCCCCOC + BrBr -> COCCCCCBr + CCBr: ΔH -8.5 kcal/mol
  broken: C-C in CCCCCCCOC 87.8, Br-Br in BrBr 46.0
  formed: C-Br in COCCCCCBr 71.4, C-Br in CCBr 70.9